**Tautomeric equilibria (calculated, gas phase, 298.15 K, from a machine-learned potential, ±1.5 kJ/mol)**

tautomer A: tautomer B | ΔH (A to B) (kJ/mol) | ΔG (A to B) (kJ/mol)
CC(=O)ONC(N)=S: C=C(O)ONC(N)=S | 103.1 | 107.3
CC(=O)ONC(N)=S: CC(=O)ONC(=N)S | 47.6 | 48.5
CC(=O)ONC(N)=S: CC(=O)ON=C(N)S | 18.4 | 19.3
CC(=O)ONC(N)=S: C=C(O)ON=C(N)S | 118.2 | 121.0
CC=C=C[N+](=O)[O-]: CC=C=C=[N+]([O-])O | 123.2 | 119.5
CN(C)CC(=O)CF: CN(C)CC(O)=CF | 29.4 | 33.1
CN(C)CC(=O)CF: CN(C)C=C(O)CF | 17.5 | 18.9
CC(=O)CC(C)=[N+]=[N-]: C=C(CC(C)=O)[NH+]=[N-] | 105.9 | 111.8
CC(=O)CC(C)=[N+]=[N-]: C=C(O)CC(C)=[N+]=[N-] | 47.7 | 50.2
CC(=O)CC(C)=[N+]=[N-]: C=C(C=C(C)O)[NH+]=[N-] | 142.0 | 148.9
CC(=O)CC(C)=[N+]=[N-]: CC(=O)C=C(C)[NH+]=[N-] | 98.8 | 104.1
N#CC1CC1=O: N#CC1C=C1O | 76.1 | 75.0
N#CC1CC1=O: N#CC1=C(O)C1 | 78.2 | 76.7